Reaction thermochemistry, calculated (isolated molecules, 298.15 K, from a machine-learned potential, ±0.9 kcal/mol):

| reaction | ΔH (kcal/mol) |
| --- | --- |
| O=C1CC(c2ccccc2)CCN1CO + ClCl (chlorine) → O=C1CC(c2ccccc2Cl)CCN1CO + Cl (hydrogen chloride) | -29.2 |
| O=C1CC(c2ccccc2)CCN1CO + O[N+](=O)[O-] (nitric acid) → O=C1CC(c2ccccc2[N+](=O)[O-])CCN1CO + O (water) | -27.1 |
| O=C1CC(c2ccccc2)CCN1CO → O=CN1CCC(c2ccccc2)CC1=O + [H][H] (hydrogen) | 10.0 |
| O=C1CC(c2ccccc2)CCN1CO + O[N+](=O)[O-] (nitric acid) → O=C1CC(c2ccc([N+](=O)[O-])cc2)CCN1CO + O (water) | -30.3 |
| O=C1CC(c2ccccc2)CCN1CO + ClCl (chlorine) → O=C1CC(c2cccc(Cl)c2)CCN1CO + Cl (hydrogen chloride) | -29.4 |
| O=C1CC(c2ccccc2)CCN1CO + ClCl (chlorine) → O=C1CC(c2ccccc2)C(Cl)CN1CO + Cl (hydrogen chloride) | -29.5 |
| O=C1CC(c2ccccc2)CCN1CO + ClCl (chlorine) → O=C1C(Cl)C(c2ccccc2)CCN1CO + Cl (hydrogen chloride) | -26.5 |
| O=C1CC(c2ccccc2)CCN1[N+](=O)[O-] + ClCl (chlorine) → O=C1CC(c2ccc(Cl)cc2)CCN1[N+](=O)[O-] + Cl (hydrogen chloride) | -29.0 |
| O=C1CC(c2ccccc2)CCN1[N+](=O)[O-] + ClCl (chlorine) → O=C1CC(c2ccccc2)C(Cl)CN1[N+](=O)[O-] + Cl (hydrogen chloride) | -29.2 |
| O=C1CC(c2ccccc2)CCN1[N+](=O)[O-] + ClCl (chlorine) → O=C1C(Cl)C(c2ccccc2)CCN1[N+](=O)[O-] + Cl (hydrogen chloride) | -25.7 |
| O=C1CC(c2ccccc2)CCN1[N+](=O)[O-] + ClCl (chlorine) → O=C1CC(c2cccc(Cl)c2)CCN1[N+](=O)[O-] + Cl (hydrogen chloride) | -29.2 |
| O=C1CC(c2ccccc2)CCN1[N+](=O)[O-] + O[N+](=O)[O-] (nitric acid) → O=C1CC(c2ccc([N+](=O)[O-])cc2)CCN1[N+](=O)[O-] + O (water) | -29.7 |
| O=C1CC(c2ccccc2)CCN1[N+](=O)[O-] + O[N+](=O)[O-] (nitric acid) → O=C1CC(c2cccc([N+](=O)[O-])c2)CCN1[N+](=O)[O-] + O (water) | -29.8 |
| O=C1CCCCN1Br + ClCl (chlorine) → O=C1CCC(Cl)CN1Br + Cl (hydrogen chloride) | -29.4 |
| O=C1CCCCN1Br + ClCl (chlorine) → O=C1C(Cl)CCCN1Br + Cl (hydrogen chloride) | -26.8 |